Calculated heats of reaction (gas phase, 298.15 K, from a machine-learned potential, ±0.04 eV)

{"reaction": "CC(=O)c1cccc(CCC=O)c1[N+](=O)[O-] + O → CC(=O)c1cccc(CCC=O)c1 + O[N+](=O)[O-]", "type": "reverse of the nitration of the aromatic ring with nitric acid", "heat_of_reaction_ev": 1.035, "gibbs_energy_of_reaction_ev": 0.952}